Enthalpies of homolysis, computed (gas phase, 298.15 K, some bonds left out, machine-learned potential, ±0.02 eV):

**C#Cc1cc(S)on1**

bond: radicals formed | enthalpy of homolysis (eV)
S-H: C#Cc1cc([S])on1 + [H] | 3.414
C-S: C#Cc1c[c]on1 + [SH] | 4.040
C-H: [C]#Cc1cc(S)on1 + [H] | 5.819

**C#CCN=CC=C**

C-N: C#C[CH2] + C=CC=[N] | 2.724
C-H: C#C[CH]N=CC=C + [H] | 3.291
C-H: C#CCN=[C]C=C + [H] | 4.274
C-C: [CH]=NCC#C + [CH]=C | 4.540
C-C: [C]#C + [CH2]N=CC=C | 4.556
C-H: C#CCN=C[C]=C + [H] | 4.576
C-H: [CH]=CC=NCC#C + [H] | 4.848
C-H: [C]#CCN=CC=C + [H] | 5.784